## Reaction energies (computed, gas phase, 298.15 K, machine-learned potential, ±0.6 kcal/mol)

reaction: type; reaction enthalpy (kcal/mol); ΔG (kcal/mol)
FC(F)(F)c1ccsc1 + chlorine, ClCl ⇌ FC(F)(F)c1csc(Cl)c1 + hydrogen chloride, Cl: chlorination of the aromatic ring; -24.5; -24.0
FC(F)(F)c1ccsc1 + nitric acid, O[N+](=O)[O-] ⇌ O=[N+]([O-])c1sccc1C(F)(F)F + water, O: nitration of the aromatic ring with nitric acid; -19.7; -17.8
FC(F)(F)c1ccsc1 + nitric acid, O[N+](=O)[O-] ⇌ O=[N+]([O-])c1cc(C(F)(F)F)cs1 + water, O: nitration of the aromatic ring with nitric acid; -24.2; -22.8
FC(F)(F)c1ccsc1 + methane, C ⇌ Cc1ccsc1 + fluoroform, FC(F)F: exchange of groups with methane; 5.2; 3.2
FC(F)(F)c1ccsc1 + chlorine, ClCl ⇌ FC(F)(F)c1ccsc1Cl + hydrogen chloride, Cl: chlorination of the aromatic ring; -22.8; -22.2